**Tautomers (calculated, gas phase, 298.15 K, from a machine-learned potential, ±1.9 kJ/mol)**

tautomer A: tautomer B | ΔH (A to B) (kJ/mol) | ΔG (A to B) (kJ/mol)
O=CC1N=CN=N1: O=Cc1nc[nH]n1 | -130 | -127
O=Cc1nnc[nH]1: O=Cc1nc[nH]n1 | -7 | -7
OC=C1N=CN=N1: O=Cc1nc[nH]n1 | -86 | -87
O=Cc1ncn[nH]1: O=Cc1nc[nH]n1 | 11 | 11
N#CN(N)c1nnc[nH]1: N#CN(N)c1ncn[nH]1 | -25 | -25
N#CN(N)c1nc[nH]n1: N#CN(N)c1ncn[nH]1 | -1 | -2
C=Cc1cccc(NC(=O)C=[N+]([O-])O)c1: C=Cc1cccc(NC(=O)C[N+](=O)[O-])c1 | -28 | -30
C=Cc1cccc(NC(O)=C[N+](=O)[O-])c1: C=Cc1cccc(NC(=O)C[N+](=O)[O-])c1 | -38 | -41
C=Cc1cccc(N=C(O)C=[N+]([O-])O)c1: C=Cc1cccc(NC(=O)C[N+](=O)[O-])c1 | -74 | -78
C=Cc1cccc(N=C(O)C[N+](=O)[O-])c1: C=Cc1cccc(NC(=O)C[N+](=O)[O-])c1 | -51 | -52
CC(=O)OCCC=C(C)O: CC(=O)CCCOC(C)=O | -36 | -39
C=C(O)CCCOC(C)=O: CC(=O)CCCOC(C)=O | -55 | -54
C=C(O)OCCCC(C)=O: CC(=O)CCCOC(C)=O | -111 | -110
C=C(O)OCCC=C(C)O: CC(=O)CCCOC(C)=O | -158 | -158